Tautomers, calculated (gas phase, 298.15 K, from a machine-learned potential, ±2 kJ/mol)

tautomer A	tautomer B	ΔH (A to B) (kJ/mol)	ΔG (A to B) (kJ/mol)
C=C(O)OCC#CCC(=O)O	CC(=O)OCC#CCC(=O)O	-111.4	-110.8
CC(=O)OCC#CC=C(O)O	CC(=O)OCC#CCC(=O)O	-55.1	-56.3
C=C(O)OCC#CC=C(O)O	CC(=O)OCC#CCC(=O)O	-175.8	-176.2
C=C(O)OCC#CCC(C)C	CC(=O)OCC#CCC(C)C	-106.2	-110.4
CC(=O)OCC#CCC(=N)O	CC(=O)OCC#CCC(N)=O	-60.5	-59.6
C=C(O)OCC#CCC(N)=O	CC(=O)OCC#CCC(N)=O	-120.3	-120.2
C=C(O)OCC#CCC(=N)O	CC(=O)OCC#CCC(N)=O	-169.6	-170.7
CC(=O)OCC#CC=C(N)O	CC(=O)OCC#CCC(N)=O	-64.9	-66.1